Calculated bond strengths (gas phase, 298.15 K, ±0.02 eV):

**CN=CC=CP(C)C**

| bond | radicals formed | bond dissociation enthalpy (eV) |
| --- | --- | --- |
| C-H | CN=C[C]=CP(C)C + [H] (hydrogen atom) | 4.784 |
| C-C | [CH]=NC + [CH]=CP(C)C | 4.480 |
| C-H | CN=CC=[C]P(C)C + [H] (hydrogen atom) | 4.448 |
| C-H | CN=[C]C=CP(C)C + [H] (hydrogen atom) | 4.255 |
| C-H | [CH2]P(C)C=CC=NC + [H] (hydrogen atom) | 4.254 |
| C-P | [CH]=CC=NC + C[P]C | 3.707 |
| C-H | [CH2]N=CC=CP(C)C + [H] (hydrogen atom) | 3.640 |
| C-N | [CH3] (methyl radical) + CP(C)C=CC=[N] | 3.294 |
| C-P | CN=CC=C[P]C + [CH3] (methyl radical) | 2.982 |

**COC(=O)C=CC=NCC#N**

| bond | radicals formed | bond dissociation enthalpy (eV) |
| --- | --- | --- |
| C-H | COC(=O)[C]=CC=NCC#N + [H] (hydrogen atom) | 4.888 |
| C-H | COC(=O)C=[C]C=NCC#N + [H] (hydrogen atom) | 4.720 |
| C-C | [CH]=CC(=O)OC + [CH]=NCC#N | 4.617 |
| C-C | CO[C]=O + [CH]=CC=NCC#N | 4.570 |
| C-O | C[O] (methoxy radical) + N#CCN=CC=C[C]=O | 4.367 |
| C-H | COC(=O)C=C[C]=NCC#N + [H] (hydrogen atom) | 4.309 |
| C-H | [CH2]OC(=O)C=CC=NCC#N + [H] (hydrogen atom) | 4.304 |
| C-C | [CH2]N=CC=CC(=O)OC + [C]#N | 4.223 |
| C-O | [CH3] (methyl radical) + N#CCN=CC=CC([O])=O | 3.867 |
| C-H | COC(=O)C=CC=N[CH]C#N + [H] (hydrogen atom) | 3.398 |
| C-N | COC(=O)C=CC=[N] + [CH2]C#N | 2.875 |

**COC(=O)C=CC=NCC(=O)O**

| bond | radicals formed | bond dissociation enthalpy (eV) |
| --- | --- | --- |
| C-H | COC(=O)[C]=CC=NCC(=O)O + [H] (hydrogen atom) | 4.926 |
| O-H | COC(=O)C=CC=NCC([O])=O + [H] (hydrogen atom) | 4.794 |
| C-O | COC(=O)C=CC=NC[C]=O + [OH] (hydroxyl radical) | 4.730 |
| C-C | [CH]=CC(=O)OC + [CH]=NCC(=O)O | 4.620 |
| C-H | COC(=O)C=[C]C=NCC(=O)O + [H] (hydrogen atom) | 4.601 |
| C-C | CO[C]=O + [CH]=CC=NCC(=O)O | 4.573 |
| C-O | C[O] (methoxy radical) + O=[C]C=CC=NCC(=O)O | 4.358 |
| C-H | [CH2]OC(=O)C=CC=NCC(=O)O + [H] (hydrogen atom) | 4.285 |
| C-O | [CH3] (methyl radical) + [O]C(=O)C=CC=NCC(=O)O | 3.858 |
| C-H | COC(=O)C=C[C]=NCC(=O)O + [H] (hydrogen atom) | 3.855 |
| C-H | COC(=O)C=CC=N[CH]C(=O)O + [H] (hydrogen atom) | 3.383 |
| C-C | [CH2]N=CC=CC(=O)OC + O=[C]O | 3.093 |
| C-N | COC(=O)C=CC=[N] + [CH2]C(=O)O | 3.080 |